# Isomers (computed, isolated molecules, 298.15 K)

## C14H14FNO4 (±1.3 kJ/mol)

isomer: ΔH relative to the lowest isomer listed (kJ/mol)
- OCO/N=C/[C@](O)(F)Cc1ccc2cc(O)ccc2c1: 0
- OCO/N=C\[C@](O)(F)Cc1ccc2cc(O)ccc2c1: 7

## C16H26BN3O3S (±1.4 kJ/mol)

- CN(/C(=N/[C@H]1CCCOC1)c1ccnc(S)c1B(O)O)C(C)(C)C: 0
- CN(/C(=N\[C@H]1CCCOC1)c1ccnc(S)c1B(O)O)C(C)(C)C: 28

## C12H17N5O2 (±1.2 kJ/mol)

- C#CN1CCC[C@H](OC)[C@@H]1Oc1nc2c([nH]1)NCN2: 0
- C#CN1CCC[C@H](OC)[C@H]1Oc1nc2c([nH]1)NCN2: 8

## C7H11O3PS (±2 kJ/mol)

- CO[P@](C)(=O)OCc1cccs1: 0
- COP(=O)(Cc1cccs1)OC: 18
- COP(OC)OCc1cccs1: 162

## C8H13BrO2 (±2 kJ/mol)

- O=C(O)C[C@@H]1CC[C@H](Br)CC1: 0
- CC(C)(C)[C@H]1C[C@H](Br)OC1=O: 50
- O=C(O)CC[C@H](Br)C1CCC1: 101
- COC(=O)CC[C@H](Br)C1CC1: 155

## C6H12ClNO2S (±0.9 kJ/mol)

- CN(/C=C/S(C)(=O)=O)CCCl: 0
- CN(/C=C\S(C)(=O)=O)CCCl: 27